# Heats of reaction (computed, isolated molecules, 298.15 K, from a machine-learned potential, ±0.03 eV)

reaction: type, heat of reaction (eV), ΔG (eV)
- CC + O=COc1cscc1O = CC(=O)Oc1cscc1O + C: reverse of the exchange of groups with methane, -0.444, -0.433
- CC(=O)Oc1c(O)csc1Cl + Cl = CC(=O)Oc1cscc1O + ClCl: reverse of the chlorination of the aromatic ring, 1.118, 1.080
- CC(=O)Oc1c(O)csc1[N+](=O)[O-] + O = CC(=O)Oc1cscc1O + O[N+](=O)[O-]: reverse of the nitration of the aromatic ring with nitric acid, 1.079, 1.000
- CC(=O)Oc1csc(Cl)c1O + Cl = CC(=O)Oc1cscc1O + ClCl: reverse of the chlorination of the aromatic ring, 1.068, 1.052
- CC(=O)Oc1csc([N+](=O)[O-])c1O + O = CC(=O)Oc1cscc1O + O[N+](=O)[O-]: reverse of the nitration of the aromatic ring with nitric acid, 1.337, 1.249
- CC(=O)O + Oc1cscc1O = CC(=O)Oc1cscc1O + O: reverse of the hydrolysis of the C(=O)-O bond, 0.051, 0.117
- O=C(CCl)Oc1cscc1O + Cl = CC(=O)Oc1cscc1O + ClCl: reverse of the chlorination of a saturated carbon, 0.977, 0.938
- C=CC=CCC(=O)CC(N)=O + O = C=CCC(O)CC(=O)CC(N)=O: reverse of the loss of water, -0.382, 0.125
- C=CCC(O)CC(CC(N)=O)=NO + O = C=CCC(O)CC(=O)CC(N)=O + NO: reverse of the oxime formation, 0.390, 0.325
- C=CCC(O)C(Cl)C(=O)CC(N)=O + Cl = C=CCC(O)CC(=O)CC(N)=O + ClCl: reverse of the chlorination of a saturated carbon, 1.132, 1.097
- C=CCC(O)CC(O)(C#N)CC(N)=O = C=CCC(O)CC(=O)CC(N)=O + C#N: reverse of the addition of hydrogen cyanide to the carbonyl group, 0.514, 0.017
- C=CCC(O)CC(=O)C(Cl)C(N)=O + Cl = C=CCC(O)CC(=O)CC(N)=O + ClCl: reverse of the chlorination of a saturated carbon, 1.033, 0.981
- C=CC + CC(O)CC(=O)CC(N)=O = C=CCC(O)CC(=O)CC(N)=O + C: reverse of the exchange of groups with methane, -0.100, -0.037
- C=CCC=CC(=O)CC(N)=O + O = C=CCC(O)CC(=O)CC(N)=O: reverse of the loss of water, -0.467, 0.034
- CC(Cl)CC(O)CC(=O)CC(N)=O = C=CCC(O)CC(=O)CC(N)=O + Cl: reverse of the addition of hydrogen chloride to the C=C bond, 0.757, 0.284
- N#Cc1ccc(CSC(=O)C(Cl)C2CO2)cc1 + Cl = N#Cc1ccc(CSC(=O)CC2CO2)cc1 + ClCl: reverse of the chlorination of a saturated carbon, 1.103, 1.057
- N#Cc1ccc(CSC(=O)CC2CO2)c(Cl)c1 + Cl = N#Cc1ccc(CSC(=O)CC2CO2)cc1 + ClCl: reverse of the chlorination of the aromatic ring, 1.264, 1.222
- NC(=O)c1ccc(CSC(=O)CC2CO2)cc1 = N#Cc1ccc(CSC(=O)CC2CO2)cc1 + O: reverse of the addition of water to the C≡N bond, 0.765, 0.266
- N#Cc1ccc(CSC(=O)CC(O)CO)cc1 = N#Cc1ccc(CSC(=O)CC2CO2)cc1 + O: reverse of the opening of the epoxide with water, 1.059, 0.579
- N#Cc1ccc(CS(=O)C(=O)CC2CO2)cc1 + O = N#Cc1ccc(CSC(=O)CC2CO2)cc1 + OO: reverse of the oxidation of the sulfur atom with hydrogen peroxide, 1.910, 1.837
- N#Cc1ccc(CSC(=O)CC2CO2)c([N+](=O)[O-])c1 + O = N#Cc1ccc(CSC(=O)CC2CO2)cc1 + O[N+](=O)[O-]: reverse of the nitration of the aromatic ring with nitric acid, 1.110, 1.030
- N#Cc1ccc(CSC(=O)CC2CO2)cc1Cl + Cl = N#Cc1ccc(CSC(=O)CC2CO2)cc1 + ClCl: reverse of the chlorination of the aromatic ring, 1.189, 1.153
- CCC1CO1 + N#Cc1ccc(CSC=O)cc1 = N#Cc1ccc(CSC(=O)CC2CO2)cc1 + C: reverse of the exchange of groups with methane, -0.381, -0.271